One bond to hydrogen stretched or pressed, computed positions (Å) and forces (eV/Å, ±0.009). Atoms in the order of the SMILES, hydrogens last

molecule,bond,relaxed length (Å),length (Å),"force on H, away from its neighbour (eV/Å)",energy above the relaxed shape (eV)
C=C[C@@H](C=O)S/C=C/P(C)C,C10–H21,1.090,1.417,-4.492,0.995
COC(=O)/C(O)=C/C(=O)CB(O)O,C1–H15,1.086,0.956,6.499,0.373

## C=C[C@@H](C=O)S/C=C/P(C)C

atom,x (Å),y (Å),z (Å),Fx (eV/Å),Fy (eV/Å),Fz (eV/Å)
C1,-0.568,-2.462,3.295,-0.012,-0.021,0.006
C2,0.100,-1.578,2.558,0.016,0.030,-0.015
C3,0.170,-0.129,2.898,-0.001,-0.001,-0.006
C4,1.570,0.439,2.945,-0.014,0.016,0.020
O5,2.526,-0.093,2.439,0.025,-0.015,-0.017
S6,-0.731,0.941,1.714,0.000,0.005,-0.010
C7,0.115,0.560,0.228,-0.010,-0.006,0.026
C8,-0.462,0.687,-0.972,-0.066,-0.035,-0.069
P9,0.486,0.407,-2.492,0.135,0.027,-0.233
C10,-0.749,-0.597,-3.413,1.196,-0.359,-3.435
C11,0.190,2.021,-3.324,0.023,0.026,0.031
H12,-0.604,-3.505,3.019,0.004,-0.006,0.002
H13,-1.097,-2.166,4.191,-0.002,0.005,0.001
H14,0.632,-1.889,1.668,-0.004,-0.006,0.008
H15,-0.328,0.080,3.847,-0.003,0.003,0.002
H16,1.649,1.425,3.433,0.001,-0.007,-0.002
H17,1.156,0.268,0.321,0.012,-0.013,0.001
H18,-1.510,0.972,-1.038,-0.024,0.013,0.012
H19,-1.737,-0.134,-3.408,0.040,-0.005,-0.291
H20,-0.819,-1.588,-2.967,0.086,-0.066,-0.278
H21,-0.319,-0.744,-4.755,-1.386,0.450,4.249
H22,-0.867,2.293,-3.325,0.005,-0.007,-0.004
H23,0.540,1.960,-4.355,-0.006,-0.018,0.005
H24,0.758,2.801,-2.818,-0.015,-0.012,0.002

## COC(=O)/C(O)=C/C(=O)CB(O)O

atom,x (Å),y (Å),z (Å),Fx (eV/Å),Fy (eV/Å),Fz (eV/Å)
C1,0.331,3.483,-3.225,5.993,-0.511,1.623
O2,0.417,2.899,-1.918,0.038,-0.072,0.128
C3,-0.095,1.677,-1.835,0.031,0.082,0.008
O4,-0.596,1.072,-2.748,-0.020,-0.022,-0.030
C5,0.021,1.111,-0.447,0.012,0.007,0.009
O6,0.571,1.901,0.456,0.002,0.001,-0.018
C7,-0.429,-0.146,-0.203,-0.015,-0.027,-0.011
C8,-0.323,-0.716,1.123,0.012,0.016,0.004
O9,0.184,-0.063,2.054,0.003,0.005,0.007
C10,-0.826,-2.102,1.375,0.001,-0.013,-0.011
B11,0.163,-2.995,2.241,0.014,-0.010,0.011
O12,1.018,-2.459,3.146,-0.019,-0.025,-0.018
O13,0.104,-4.343,2.069,0.008,0.022,0.006
H14,0.859,2.864,-3.945,0.105,0.023,0.026
H15,-0.584,3.563,-3.489,-6.233,0.537,-1.760
H16,0.796,4.457,-3.136,0.085,-0.025,0.004
H17,0.571,1.377,1.295,-0.002,-0.001,0.012
H18,-0.865,-0.704,-1.014,0.002,0.003,0.003
H19,-1.734,-1.996,1.980,-0.010,-0.002,0.008
H20,-1.118,-2.597,0.452,-0.003,-0.001,-0.001
H21,0.944,-1.496,3.143,0.002,0.015,0.001
H22,0.710,-4.799,2.658,-0.003,0.000,0.000